# Reaction thermochemistry, calculated (isolated molecules, 298.15 K, ±3 kJ/mol)

reaction: reaction enthalpy (kJ/mol)
Oc1ccc(Cl)s1 + O[N+](=O)[O-] (nitric acid) → O=[N+]([O-])c1cc(Cl)sc1O + O (water): -146
Oc1ccc(Cl)s1 + ClCl (chlorine) → Oc1sc(Cl)cc1Cl + Cl (hydrogen chloride): -119
Oc1ccc(Cl)s1 + O[N+](=O)[O-] (nitric acid) → O=[N+]([O-])c1cc(O)sc1Cl + O (water): -105
Oc1ccc(Cl)s1 + ClCl (chlorine) → Oc1cc(Cl)c(Cl)s1 + Cl (hydrogen chloride): -113